Reaction enthalpies from bond strengths (computed, gas phase, 298.15 K, bond dissociation enthalpies in kJ/mol, from a machine-learned potential, ±2 kJ/mol):

C=CCC1=CC1C + ClCl (chlorine) → C=CC(Cl)C1=CC1C + Cl (hydrogen chloride): ΔH -119 kJ/mol
  broken: C-H in C=CCC1=CC1C 312, Cl-Cl in ClCl (chlorine) 242
  formed: C-Cl in C=CC(Cl)C1=CC1C 242, H-Cl in Cl (hydrogen chloride) 431